**Geometry, calculated (gas phase, Å, at the energy minimum)**

N#Cc1cc(Br)c(CC[C@H]2CNCSC2)cc1C(=O)NC=O, C15H16BrN3O2S

Rotational constants (GHz): 0.177, 0.175, 0.102

38
N#Cc1cc(Br)c(CC[C@H]2CNCSC2)cc1C(=O)NC=O C15H16BrN3O2S
H -1.6608 -0.6415 2.9728
C -0.0793 0.6247 2.2583
O 0.2346 4.4076 -3.5960
H 4.3262 -0.5262 1.1261
N -2.5181 -3.0429 -0.3011
C -1.9584 -2.5214 0.9377
N 1.1671 2.7725 -2.3304
C -1.4309 -1.0841 0.8795
H -1.7937 -3.1118 -1.0049
H 0.8658 3.2570 -1.5004
Br 2.5686 -0.7483 3.4168
C 1.1162 0.6003 1.3502
H -0.7324 1.4438 1.9561
C 2.3270 0.0012 1.7022
C 2.0843 1.0894 -0.8423
C -3.6084 -2.2536 -0.8067
C -0.8514 -0.7023 2.2400
H -4.4112 -2.2523 -0.0683
H 0.0966 1.5958 -0.2357
H -2.1889 0.9044 0.3961
S -3.1934 -0.5151 -1.1879
H 1.2406 2.8296 -4.4043
C 1.0346 1.1473 0.0675
H -3.9868 -2.6821 -1.7312
C 4.4227 0.3858 -1.3248
H -3.3549 -0.1547 1.1803
N 5.4013 0.3033 -1.9374
H 0.2428 0.8328 3.2784
H -0.1843 -1.4990 2.5784
C 3.2791 0.4661 -0.4605
H -1.1552 -3.1887 1.2528
H -2.7400 -2.5794 1.7029
C 3.3987 -0.0650 0.8219
H -0.6389 -1.0497 0.1240
C 1.9310 1.6215 -2.2306
C 0.8600 3.3804 -3.5409
O 2.4286 1.0809 -3.1899
C -2.5391 -0.1262 0.4515

N#Cc1cc(Br)cc(COC(F)(F)F)c1COC(F)(F)F, C11H6BrF6NO2

Rotational constants (GHz): 0.275, 0.143, 0.104

27
N#Cc1cc(Br)cc(COC(F)(F)F)c1COC(F)(F)F C11H6BrF6NO2
C -0.4662 2.9701 1.2823
F -1.9958 -2.2858 -2.1463
C -0.5706 0.9385 -0.0074
C -1.0524 2.2105 0.2765
H 0.2400 -1.6532 0.2173
F 1.1641 -2.6613 -1.8001
C -2.7540 -1.6446 -1.2531
N 3.0773 0.2905 3.1052
C 1.0776 1.1974 1.7239
C 0.5969 2.4766 2.0159
F 3.0061 -1.7012 -2.3719
C 1.0478 -0.9486 0.4050
H 1.6722 -1.3209 1.2140
C -1.2358 0.1347 -1.0850
C 2.2186 -1.9693 -1.3497
O -2.0288 -0.8745 -0.4252
O 1.8530 -0.8071 -0.7851
H -0.5082 -0.3495 -1.7339
H -1.8877 0.7689 -1.6825
H -1.8866 2.6106 -0.2825
F -3.3965 -2.5378 -0.5274
C 0.5056 0.4136 0.7172
Br -1.1333 4.6879 1.6542
F -3.6506 -0.9358 -1.9468
H 1.0517 3.0617 2.8005
C 2.1860 0.6965 2.4874
F 2.8692 -2.7678 -0.5027

N#Cc1cc(C#N)cc(CS[C@@]23CCCC[C@H]2CCCC3)c1, C19H22N2S

Rotational constants (GHz): 0.407, 0.180, 0.147

44
N#Cc1cc(C#N)cc(CS[C@@]23CCCC[C@H]2CCCC3)c1 C19H22N2S
H 0.0620 -4.1792 0.2493
C 0.6787 1.6534 1.6734
H -0.8669 -1.7342 -2.3611
C 0.6396 -2.8378 -1.3457
H 0.7198 -3.6163 -2.1074
N -3.0234 4.4447 3.0295
C 0.0665 0.8294 3.8632
H 1.6440 0.0095 2.6612
C -1.1426 2.6640 2.9071
H -1.2766 -3.5400 -0.6883
H -0.4993 3.3030 0.9626
H -1.2761 -2.4768 1.5223
C -2.1850 3.6476 2.9801
C 0.1567 -1.5487 -2.0044
C -0.3135 -3.2791 -0.2386
C 1.5420 1.5765 0.4437
C -0.5709 0.8216 -1.6967
C -0.9648 -0.8739 0.1232
C -0.5265 -2.1724 0.7904
H -1.9403 -1.0285 -0.3528
C 0.4195 0.1060 -3.8884
C -0.9545 1.7762 3.9607
N 0.4406 -0.8499 5.8036
H 2.5749 1.8154 0.7027
C 0.9885 -1.1399 -3.2159
H -0.2136 2.1094 -3.3826
H 2.0206 -0.9573 -2.9091
C 0.8759 0.7676 2.7319
H 1.6449 -2.6934 -0.9391
H 1.2497 1.5817 -2.5635
S 1.6794 -0.0660 -0.3003
C 0.2748 -0.0991 4.9380
H 1.0083 -1.9716 -3.9235
H -0.7135 1.6437 -0.9914
H -1.1028 -0.0854 0.8647
H 1.0559 0.4103 -4.7202
H -0.5614 -0.1339 -4.3107
H -1.5739 0.5457 -2.0400
H 1.2187 2.3082 -0.2955
C -0.3290 2.6045 1.7711
C -0.0062 -0.4047 -0.9786
C 0.2618 1.2556 -2.8970
H -1.5857 1.8165 4.8354
H 0.4036 -2.0026 1.3370

N#Cc1cc(C#N)n(CCO)c1Cl, C8H6ClN3O

Rotational constants (GHz): 1.064, 0.553, 0.404

19
N#Cc1cc(C#N)n(CCO)c1Cl C8H6ClN3O
H -2.8847 -0.2283 0.4271
C -1.3150 -0.0704 -1.8948
H 0.8163 1.8794 -2.4281
C 0.8413 1.2202 -1.5795
C 3.0301 1.9279 -0.4947
N 3.9982 2.5602 -0.4267
Cl 2.2604 -0.3687 1.7037
H -0.8554 -0.2326 2.3782
H -1.0545 -1.9354 -0.1523
C -0.4927 -1.3839 0.6006
C -1.4333 -0.7594 1.6209
H -1.9883 -1.5622 2.1137
O -2.2887 0.2014 1.0461
N 0.2891 -0.3779 -0.0991
N -2.3200 -0.3910 -2.3761
C -0.1012 0.2746 -1.2534
H 0.1931 -2.0736 1.0886
C 1.8444 1.1541 -0.5827
C 1.4608 0.1656 0.3084